**Conformers of C[C@@H]1O[C@@H](N)[C@]2(C)CCNC[C@@H]12 (calculated, gas phase, atoms numbered as in the SMILES, hydrogens last, ±0.1 kcal/mol)**

conformer  shape                                                                          energy above the lowest (kcal/mol)
1          O3-C4-N5-H18 -66°; C4 on C6 equatorial; C7 on C6 axial; C2 on C12 equatorial   0.00
2          O3-C4-N5-H18 -67°; C4 on C6 equatorial; C7 on C6 axial; C2 on C12 equatorial   0.25
3          O3-C4-N5-H18 54°                                                               4.19
4          O3-C4-N5-H18 -163°; C4 on C6 equatorial; C7 on C6 axial; C2 on C12 equatorial  4.59